**Bond dissociation enthalpies of CCc1cccc(C(=O)OCOC(C)=O)c1, computed (isolated molecules, 298.15 K, ±0.03 eV)**

bond: radicals formed, bond dissociation enthalpy (eV)
- C-C: [CH3] (methyl radical) + [CH2]c1cccc(C(=O)OCOC(C)=O)c1, 3.385
- C-H: C[CH]c1cccc(C(=O)OCOC(C)=O)c1 + [H] (hydrogen atom), 3.844
- C-O: [CH2]OC(=O)c1cccc(CC)c1 + CC([O])=O, 3.885
- C-O: CCc1cccc(C([O])=O)c1 + [CH2]OC(C)=O, 3.902
- C-C: CCc1cccc(C(=O)OCO[C]=O)c1 + [CH3] (methyl radical), 4.133
- C-O: CCc1cccc(C(=O)OC[O])c1 + C[C]=O (acetyl radical), 4.194
- C-O: CCc1cccc([C]=O)c1 + CC(=O)OC[O], 4.204
- C-H: [CH2]C(=O)OCOC(=O)c1cccc(CC)c1 + [H] (hydrogen atom), 4.272
- C-H: CCc1cccc(C(=O)O[CH]OC(C)=O)c1 + [H] (hydrogen atom), 4.362
- C-H: [CH2]Cc1cccc(C(=O)OCOC(C)=O)c1 + [H] (hydrogen atom), 4.417
- C-C: [CH2]C (ethyl radical) + CC(=O)OCOC(=O)c1c[c]ccc1, 4.457
- C-C: CCc1c[c]ccc1 + CC(=O)OCO[C]=O, 4.693
- C-H: CCc1[c]ccc(C(=O)OCOC(C)=O)c1 + [H] (hydrogen atom), 4.883
- C-H: CCc1c[c]cc(C(=O)OCOC(C)=O)c1 + [H] (hydrogen atom), 4.894
- C-H: CCc1[c]c(C(=O)OCOC(C)=O)ccc1 + [H] (hydrogen atom), 4.933
- C-H: CCc1cc[c]c(C(=O)OCOC(C)=O)c1 + [H] (hydrogen atom), 4.956